Reaction enthalpies from bond strengths, computed (gas phase, 298.15 K, bond dissociation enthalpies in kcal/mol, ±0.5 kcal/mol)

C=Cc1cscc1O + hydrogen fluoride, F -> Oc1cscc1F + ethylene, C=C
Broken: C-C in C=Cc1cscc1O 119.4, F-H in hydrogen fluoride, F 136.3
Formed: C-F in Oc1cscc1F 125.7, C-H in ethylene, C=C 110.5
ΔH = 255.7 - 236.2 = 19.5 kcal/mol